A relaxed molecule: calculated positions (Å); atoms in the order of the SMILES, hydrogens last

OB(O)/C=C\[SiH3]:

Positions:
O1 -0.504 -0.018 -2.716
B2 -0.195 0.115 -1.393
O3 0.706 1.020 -0.900
C4 -0.911 -0.820 -0.376
C5 -0.652 -0.851 0.945
Si6 0.590 0.173 1.902
H7 -0.040 0.575 -3.307
H8 1.145 1.575 -1.544
H9 -1.665 -1.497 -0.766
H10 -1.225 -1.559 1.542
H11 1.970 -0.033 1.426
H12 0.265 1.610 1.883
H13 0.520 -0.290 3.304

Bonds of each atom but hydrogen, with their lengths:
O1: B2 1.365, H7 0.957
B2: O1 1.365, O3 1.369, C4 1.556
O3: B2 1.369, H8 0.957
C4: B2 1.556, C5 1.347, H9 1.086
C5: C4 1.347, Si6 1.873, H10 1.089
Si6: C5 1.873, H11 1.474, H12 1.473, H13 1.478

C4=C5 Z: B2 and Si6 on the same side